Geometry, computed (gas phase, Å, at the energy minimum)

15
C3H5F3N2OS
H 2.53 1.14 1.34
F -2.54 -1.25 -1.91
S 2.29 -1.55 0.01
H 1.69 0.09 2.49
F -2.88 0.86 -1.64
N -0.05 -0.95 -1.00
N 0.66 0.45 0.70
C 0.94 -0.60 -0.08
C 1.56 0.88 1.75
O -0.87 0.15 -1.41
H -0.18 0.96 0.51
H 1.11 1.75 2.23
C -2.18 -0.18 -1.22
H 0.36 -1.35 -1.83
F -2.46 -0.39 0.06

Structure: CNC(=S)NOC(F)(F)F

12
C2H6N2S2
C 0.46 -0.67 0.08
N -0.25 0.38 -0.34
H 1.62 -1.33 1.59
H -0.21 1.22 0.22
S 1.10 0.85 2.26
S 0.58 -2.11 -0.73
H -1.69 -0.42 -1.62
H -0.28 0.25 -2.43
N 1.13 -0.51 1.28
C -0.97 0.39 -1.59
H -0.01 0.60 2.97
H -1.47 1.34 -1.69

Structure: CNC(=S)NS

25
C9H12N2OS
N -0.93 1.93 0.53
C -0.76 -1.06 -1.67
S -1.48 3.41 2.64
H 0.97 0.48 4.17
H -0.65 1.16 4.48
H -1.62 2.55 0.12
N 0.03 1.24 2.49
C 0.62 -1.20 -1.82
H -0.25 -3.64 -2.52
C -0.75 2.13 1.87
H 1.01 -3.77 -3.76
C 0.97 0.73 -0.42
H 0.36 0.44 1.97
C 1.48 -0.31 -1.18
C -0.41 0.87 -0.25
C 0.28 1.28 3.92
C -1.26 -0.03 -0.87
H 2.54 -0.43 -1.32
H 0.72 2.24 4.20
O 1.21 -2.17 -2.56
H -1.45 -1.73 -2.16
C 0.36 -3.08 -3.23
H 1.64 1.44 0.05
H -0.29 -2.57 -3.94
H -2.33 0.08 -0.74

Structure: CNC(=S)Nc1ccc(OC)cc1

18
C6H8N2S2
H 0.37 1.14 -3.96
H -0.42 2.19 1.24
S 0.54 0.78 3.30
H 2.09 -1.59 2.39
C 0.27 0.37 1.71
C 1.14 -1.90 1.96
S 0.81 1.64 -1.62
H -1.86 -0.07 -3.32
H 0.33 -0.99 0.22
N -0.30 1.27 0.85
H 1.30 -2.74 1.29
C -0.03 1.01 -2.97
C -1.19 0.39 -2.61
C -1.41 0.43 -1.21
C -0.41 1.08 -0.54
H 0.48 -2.19 2.77
H -2.27 0.01 -0.70
N 0.56 -0.83 1.19

Structure: CNC(=S)Nc1cccs1

17
C4H6F2N2O2S
H 0.76 -1.21 -0.05
S 2.57 1.85 0.28
O -1.08 -0.87 -0.12
H -4.15 1.16 -0.22
H -3.38 -0.20 -1.09
N 1.57 -0.62 0.08
H -0.07 2.12 0.13
F 3.31 -1.45 -1.13
F 2.74 -2.41 0.72
N 0.06 1.12 0.08
H 3.57 -0.58 0.64
O -2.14 1.11 -0.05
C 2.85 -1.21 0.12
C 1.38 0.71 0.14
C -3.38 0.40 -0.18
C -1.06 0.33 -0.04
H -3.53 -0.25 0.68

Structure: COC(=O)NC(=S)NC(F)F

24
C7H12N2O2S
C 0.49 -3.61 -0.52
C -0.18 2.43 0.06
O -0.55 3.71 0.11
H -1.77 2.16 1.31
H 0.54 -4.39 0.25
O 0.76 2.01 -0.59
H -1.64 -3.13 0.15
C 0.26 4.59 -0.67
H 1.62 -1.83 -1.05
N -1.02 1.68 0.84
H 0.24 4.30 -1.72
C -0.76 -2.72 -0.32
H -1.03 -2.22 -1.25
S -2.15 -0.37 2.03
C -0.99 0.30 1.05
H 2.26 -2.55 0.44
H 0.61 0.17 -0.16
H 0.07 -2.08 1.58
H -0.17 5.58 -0.54
H 0.63 -4.06 -1.49
C 1.37 -2.40 -0.15
C 0.13 -1.79 0.54
H 1.29 4.58 -0.32
N -0.02 -0.36 0.43

Structure: COC(=O)NC(=S)NC1CCC1